Conformers (calculated, gas phase, atoms numbered as in the SMILES, hydrogens last, ±0.1 kcal/mol):

**CS(=O)(=O)c1n[nH]cc1/N=C(/c1cnc(O)o1)C(F)F**

conformer: shape | relative energy (kcal/mol)
1: C1-S2-C5-N6 115°; C8-C9-N10-C11 99°; N10-C11-C12-C13 177°; N14-C15-O16-H27 0°; N10-C11-C18-F19 -78° | 0.00
2: C1-S2-C5-N6 -8°; C8-C9-N10-C11 103°; N10-C11-C12-C13 -180°; N14-C15-O16-H27 1°; N10-C11-C18-F19 163° | 1.05

**CS(=O)(=O)c1n[nH]nc1C(F)(F)F**

1: C1-S2-C5-N6 95°; N8-C9-C10-F11 -133° | 0.00
2: C1-S2-C5-N6 -43°; N8-C9-C10-F11 -9° | 0.31

17
CS(=O)(=O)c1n[nH]nc1C(F)(F)F conformer 1, 0.00 kcal/mol
C 0.9377 -1.4970 -1.5854
S 1.5944 -0.2582 -0.5196
O 1.6389 0.9787 -1.2313
O 2.7444 -0.7830 0.1379
C 0.3216 -0.0802 0.6951
N 0.3839 -0.7439 1.8480
N -0.6982 -0.3416 2.4792
N -1.4749 0.5217 1.8526
C -0.8436 0.7075 0.6988
C -1.4061 1.6271 -0.3430
F -1.3861 1.0353 -1.5435
F -2.6669 1.9379 -0.0651
F -0.7139 2.7558 -0.4332
H 1.6876 -1.6436 -2.3601
H 0.7931 -2.4108 -1.0161
H 0.0094 -1.1338 -2.0170
H -0.9212 -0.6719 3.4027

17
CS(=O)(=O)c1n[nH]nc1C(F)(F)F conformer 2, 0.31 kcal/mol
C 0.3839 -1.7504 -1.9186
S 1.1865 -0.8196 -0.6588
O 1.3622 -1.6411 0.4952
O 2.2882 -0.1232 -1.2398
C -0.0491 0.3742 -0.2383
N -0.7464 0.9846 -1.1940
N -1.5217 1.8067 -0.5165
N -1.3967 1.7995 0.7950
C -0.4571 0.8834 1.0062
C -0.0099 0.5486 2.3990
F -0.5253 1.4072 3.2730
F -0.4013 -0.6749 2.7490
F 1.3153 0.6030 2.4973
H -0.5035 -2.2184 -1.5033
H 0.1431 -1.0909 -2.7465
H 1.1085 -2.5033 -2.2214
H -2.1766 2.4146 -0.9775

**CS(=O)(=O)c1nc(B(O)O)nn1C(=O)O**

1: C1-S2-C5-N6 118°; N6-C7-B8-O9 -179°; C7-B8-O9-H19 0°; C7-B8-O10-H20 0°; N11-N12-C13-O14 -170°; hydrogen bond O15-H···N11 1.99 Å | 0.00
2: C1-S2-C5-N6 -1°; N6-C7-B8-O9 180°; C7-B8-O9-H19 -180°; C7-B8-O10-H20 0°; N11-N12-C13-O14 -178° | 1.06
3: C1-S2-C5-N6 0°; N6-C7-B8-O9 0°; C7-B8-O9-H19 180°; C7-B8-O10-H20 -180°; N11-N12-C13-O14 -180°; hydrogen bond O15-H···N11 1.98 Å | 3.28
4: C1-S2-C5-N6 118°; N6-C7-B8-O9 179°; C7-B8-O9-H19 -180°; C7-B8-O10-H20 180°; N11-N12-C13-O14 -169°; hydrogen bond O15-H···N11 1.95 Å | 4.60

**CS(=O)(=O)c1nc(Br)sc1OC(=O)c1ncsc1C(F)(F)F**

1: C1-S2-C5-N6 -72°; S9-C10-O11-C12 117°; C10-O11-C12-O13 -13°; O11-C12-C14-N15 13°; S17-C18-C19-F20 114° | 0.00
2: C1-S2-C5-N6 73°; S9-C10-O11-C12 -117°; C10-O11-C12-O13 11°; O11-C12-C14-N15 -12°; S17-C18-C19-F20 124° | 0.00
3: C1-S2-C5-N6 -72°; S9-C10-O11-C12 117°; C10-O11-C12-O13 -14°; O11-C12-C14-N15 173°; S17-C18-C19-F20 121° | 0.85
4: C1-S2-C5-N6 59°; S9-C10-O11-C12 112°; C10-O11-C12-O13 -11°; O11-C12-C14-N15 3°; S17-C18-C19-F20 -1° | 2.01

**CS(=O)(=O)c1nc(C#Cc2cnccn2)nc2nc(C(F)F)sc12**

1: C1-S2-C5-N6 39°; N18-C19-C20-F21 -116° | 0.00
2: C1-S2-C5-N6 42°; N18-C19-C20-F21 -134° | 0.04
3: C1-S2-C5-N6 -46°; N18-C19-C20-F21 130° | 0.39
4: C1-S2-C5-N6 -1°; N18-C19-C20-F21 -103° | 0.69
5: C1-S2-C5-N6 45°; N18-C19-C20-F21 106° | 0.80

**CS(=O)(=O)c1nc(C(=O)Nc2oncc2C#N)c(CO)[nH]1**

1: C1-S2-C5-N6 61°; N6-C7-C8-O9 176°; C7-C8-N10-C11 177°; C8-N10-C11-O12 -151°; C7-C18-C19-O20 56°; hydrogen bond O20-H···O9 1.98 Å | 0.00
2: C1-S2-C5-N6 59°; N6-C7-C8-O9 178°; C7-C8-N10-C11 178°; C8-N10-C11-O12 -151°; C7-C18-C19-O20 -162° | 1.04
3: C1-S2-C5-N6 58°; N6-C7-C8-O9 -179°; C7-C8-N10-C11 -178°; C8-N10-C11-O12 -12°; C7-C18-C19-O20 166° | 1.86
4: C1-S2-C5-N6 -59°; N6-C7-C8-O9 147°; C7-C8-N10-C11 -27°; C8-N10-C11-O12 150°; C7-C18-C19-O20 -130°; hydrogen bond O20-H···N17 2.18 Å | 2.06